Calculated reaction energies (isolated molecules, 298.15 K, from a machine-learned potential, ±3 kJ/mol)

| reaction | ΔH (kJ/mol) | Gibbs energy of reaction (kJ/mol) |
| --- | --- | --- |
| Clc1cc(Cl)on1 + ClCl = Clc1noc(Cl)c1Cl + Cl | -97.4 | -95.8 |
| Clc1cc(Cl)on1 + O[N+](=O)[O-] = O=[N+]([O-])c1c(Cl)noc1Cl + O | -75.3 | -69.7 |
| Fc1cc(C2CC2)no1 + ClCl = Fc1cc(C2CC2Cl)no1 + Cl | -114.8 | -112.8 |
| Fc1cc(C2CC2)no1 + O[N+](=O)[O-] = O=[N+]([O-])c1c(C2CC2)noc1F + O | -90.1 | -84.4 |
| Fc1cc(C2CC2)no1 + ClCl = Fc1onc(C2CC2)c1Cl + Cl | -96.8 | -95.2 |
| Fc1cc(C2CC2)no1 + [H][H] = CCCc1cc(F)on1 | -150.8 | -118.7 |
| N#Cc1cc(CO)no1 + ClCl = N#Cc1cc(C(O)Cl)no1 + Cl | -127.9 | -124.1 |
| N#Cc1cc(CO)no1 + C = C#N + Cc1cc(CO)no1 | -0.6 | -4.0 |
| N#Cc1cc(CO)no1 + O[N+](=O)[O-] = N#Cc1onc(CO)c1[N+](=O)[O-] + O | -86.1 | -77.4 |
| N#Cc1cc(CO)no1 + ClCl = N#Cc1onc(CO)c1Cl + Cl | -96.6 | -94.1 |
| N#Cc1cc(Cl)no1 + ClCl = N#Cc1onc(Cl)c1Cl + Cl | -95.8 | -94.2 |
| N#Cc1cc(Cl)no1 + C = C#N + Cc1cc(Cl)no1 | -7.3 | -10.5 |
| N#Cc1cc(Cl)no1 + O = NC(=O)c1cc(Cl)no1 | -102.5 | -56.3 |
| N#Cc1cc(Cl)no1 + O[N+](=O)[O-] = N#Cc1onc(Cl)c1[N+](=O)[O-] + O | -66.5 | -61.3 |